## Electron affinities of radicals, computed (gas phase, 298.15 K, machine-learned potential, ±0.6 kcal/mol)

radical: anion | electron affinity (kcal/mol)
C=CC(F)(B([O])O)C(C)(CF)c1ncnc(C=NO)n1: C=CC(F)(B([O-])O)C(C)(CF)c1ncnc(C=NO)n1 | 91.4
C=CC(F)(B(O)O)C(C)(CF)c1ncnc(C=N[O])n1: C=CC(F)(B(O)O)C(C)(CF)c1ncnc(C=N[O-])n1 | 67.5
N#Cc1ccc2c(c1)[N]C(C(F)(F)F)=N2: N#Cc1ccc2nc(C(F)(F)F)[n-]c2c1 | 100.0
O=C[CH]C=Cc1cccc(CO)c1: O=C[CH-]C=Cc1cccc(CO)c1 | 50.5
[O]Cc1cccc(C=CCC=O)c1: O=CCC=Cc1cccc(C[O-])c1 | 54.1